## Isomers (computed, isolated molecules, 298.15 K)

### C6H12N2O2 (±0.2 kcal/mol)

isomer	relative enthalpy (kcal/mol)
O/N=C/[C@@H]1CCC[C@@H](O)N1	1.5
O/N=C\[C@@H]1CCC[C@@H](O)N1	1.1
O/N=C\[C@@H]1CCC[C@H](O)N1	0.7
O/N=C/[C@@H]1CCC[C@H](O)N1	0.0

### C19H29NO3 (±0.3 kcal/mol)

isomer	relative enthalpy (kcal/mol)
c1nocc1CCC[C@@]12CCCC[C@@H]1CO[C@H]1OCCCC[C@H]12	2.8
c1nocc1CCC[C@@]12CCCC[C@H]1CO[C@@H]1OCCCC[C@H]12	1.7
c1nocc1CCC[C@@]12CCCC[C@@H]1CO[C@H]1OCCCC[C@@H]12	0.6
c1nocc1CCC[C@@]12CCCC[C@H]1CO[C@@H]1OCCCC[C@@H]12	0.0

### C8H6ClFO (±0.2 kcal/mol)

isomer	relative enthalpy (kcal/mol)
F[C@@H]1O[C@@H]1c1ccc(Cl)cc1	0.7
F[C@@H]1O[C@H]1c1ccc(Cl)cc1	0.0

### C7H9N3O3 (±0.6 kcal/mol)

isomer	relative enthalpy (kcal/mol)
CC(=O)Nc1cc(OC(C)=O)n[nH]1	11.9
CC(=O)Nc1cc(CC(=O)O)[nH]n1	0.0

### C9H16N2O3 (±0.6 kcal/mol)

isomer	relative enthalpy (kcal/mol)
CC(=O)NCC(=O)O/N=C/C(C)(C)C	51.8
CC(=O)CCN(C)C(=O)CNC(C)=O	18.4
CC(=O)N[C@@H]1CC[C@H](O)C[C@@H]1C(N)=O	0.0

### C12H16O3 (±0.7 kcal/mol)

isomer	relative enthalpy (kcal/mol)
CC(C)(C)Cc1cccc(C(=O)OO)c1	53.0
COC(=O)COc1cccc(C(C)C)c1	18.4
CC(=O)Oc1cccc(OCC(C)C)c1	13.5
CC(C)(C)c1cccc(OCC(=O)O)c1	8.2
CC(C)c1cccc(C(=O)OCCO)c1	6.5
CC(C)(C)COc1cccc(C(=O)O)c1	0.0

### C16H25N3S2 (±0.3 kcal/mol)

isomer	relative enthalpy (kcal/mol)
CC(C)(C)[C@@]1(Cc2cccnn2)NC[C@@H]2SCCC[C@@H]2S1	6.7
CC(C)(C)[C@@]1(Cc2cccnn2)NC[C@H]2SCCC[C@H]2S1	1.5
CC(C)(C)[C@@]1(Cc2cccnn2)NC[C@H]2SCCC[C@@H]2S1	0.2
CC(C)(C)[C@@]1(Cc2cccnn2)NC[C@@H]2SCCC[C@H]2S1	0.0

### C6H7F3O2 (±0.5 kcal/mol)

isomer	relative enthalpy (kcal/mol)
C#CCCOCOC(F)(F)F	49.0
O=CC1(OC(F)(F)F)CCC1	23.3
CC(=O)CO/C=C/C(F)(F)F	22.1
O=C(/C=C/CF)OCC(F)F	19.2
O=C(/C=C/C(F)(F)F)CCO	16.2
C=CCC(=O)OCC(F)(F)F	8.4
CC(=O)C/C(O)=C\C(F)(F)F	7.1
O=C(O)C[C@@H]1C[C@H]1C(F)(F)F	0.0